## Bond lengths and angles (computed, gas phase, atoms numbered as in the SMILES, hydrogens last)

### C=CCN(C)[C@]1(CCO)CNC[C@@H]1C(=O)O

| bond | length (Å) |
| --- | --- |
| C1=C2 | 1.331 |
| C2-C3 | 1.498 |
| C3-N4 | 1.462 |
| N4-C5 | 1.459 |
| N4-C6 | 1.475 |
| C6-C7 | 1.541 |
| C7-C8 | 1.526 |
| C8-O9 | 1.409 |
| C6-C10 | 1.533 |
| C10-N11 | 1.466 |
| N11-C12 | 1.476 |
| C12-C13 | 1.536 |
| C13-C14 | 1.512 |
| C14=O15 | 1.204 |
| C14-O16 | 1.347 |
| C13-C6 | 1.562 |
| C1-H17 | 1.082 |
| C1-H18 | 1.080 |
| C2-H19 | 1.084 |
| C3-H20 | 1.089 |
| C3-H21 | 1.101 |
| C5-H22 | 1.086 |
| C5-H23 | 1.088 |
| C5-H24 | 1.098 |
| C7-H25 | 1.093 |
| C7-H26 | 1.092 |
| C8-H27 | 1.096 |
| C8-H28 | 1.090 |
| O9-H29 | 0.975 |
| C10-H30 | 1.093 |
| C10-H31 | 1.090 |
| N11-H32 | 1.009 |
| C12-H33 | 1.089 |
| C12-H34 | 1.089 |
| C13-H35 | 1.088 |
| O16-H36 | 0.966 |

| angle | value (degrees) |
| --- | --- |
| C1-C2-C3 | 124.1 |
| C2-C3-N4 | 110.7 |
| C3-N4-C5 | 109.4 |
| C3-N4-C6 | 114.8 |
| C5-N4-C6 | 114.1 |
| N4-C6-C7 | 111.3 |
| N4-C6-C10 | 110.1 |
| N4-C6-C13 | 109.3 |
| C7-C6-C10 | 113.0 |
| C7-C6-C13 | 112.2 |
| C10-C6-C13 | 100.3 |
| C6-C7-C8 | 120.3 |
| C7-C8-O9 | 114.8 |
| C6-C10-N11 | 104.3 |

### C=CCN(C)[C@]1(S(C)(=O)=O)CS[C@H](CNc2nnsn2)C1

| bond | length (Å) |
| --- | --- |
| C1=C2 | 1.331 |
| C2-C3 | 1.503 |
| C3-N4 | 1.459 |
| N4-C5 | 1.458 |
| N4-C6 | 1.433 |
| C6-S7 | 1.876 |
| S7-C8 | 1.775 |
| S7=O9 | 1.440 |
| S7=O10 | 1.439 |
| C6-C11 | 1.535 |
| C11-S12 | 1.817 |
| S12-C13 | 1.828 |
| C13-C14 | 1.530 |
| C14-N15 | 1.444 |
| N15-C16 | 1.355 |
| C16:N17 | 1.383 |
| N17:N18 | 1.289 |
| N18:S19 | 1.653 |
| S19:N20 | 1.624 |
| C13-C21 | 1.519 |
| C21-C6 | 1.529 |
| N20:C16 | 1.320 |
| C1-H22 | 1.080 |
| C1-H23 | 1.081 |
| C2-H24 | 1.085 |
| C3-H25 | 1.094 |
| C3-H26 | 1.089 |
| C5-H27 | 1.086 |
| C5-H28 | 1.095 |
| C5-H29 | 1.089 |
| C8-H30 | 1.089 |
| C8-H31 | 1.085 |
| C8-H32 | 1.084 |
| C11-H33 | 1.089 |
| C11-H34 | 1.088 |
| C13-H35 | 1.092 |
| C14-H36 | 1.090 |
| C14-H37 | 1.089 |
| N15-H38 | 1.007 |
| C21-H39 | 1.091 |
| C21-H40 | 1.087 |

| angle | value (degrees) |
| --- | --- |
| C1-C2-C3 | 125.4 |
| C2-C3-N4 | 112.4 |
| C3-N4-C5 | 111.5 |
| C3-N4-C6 | 118.9 |
| C5-N4-C6 | 117.4 |
| N4-C6-S7 | 108.8 |
| N4-C6-C11 | 110.9 |
| N4-C6-C21 | 111.0 |
| S7-C6-C11 | 110.3 |
| S7-C6-C21 | 109.3 |
| C11-C6-C21 | 106.5 |
| C6-S7-C8 | 111.0 |
| C6-S7-O9 | 107.2 |
| C6-S7-O10 | 105.7 |

### C=CCN(C)[C@]12N[C@H](NP(C)C)[C@@H](C)[C@@]1(Sc1nnsn1)[C@H]2S

| bond | length (Å) |
| --- | --- |
| C1=C2 | 1.332 |
| C2-C3 | 1.496 |
| C3-N4 | 1.462 |
| N4-C5 | 1.456 |
| N4-C6 | 1.420 |
| C6-N7 | 1.443 |
| N7-C8 | 1.473 |
| C8-N9 | 1.440 |
| N9-P10 | 1.706 |
| P10-C11 | 1.832 |
| P10-C12 | 1.842 |
| C8-C13 | 1.536 |
| C13-C14 | 1.517 |
| C13-C15 | 1.517 |
| C15-S16 | 1.773 |
| S16-C17 | 1.741 |
| C17:N18 | 1.380 |
| N18:N19 | 1.289 |
| N19:S20 | 1.656 |
| S20:N21 | 1.625 |
| C15-C22 | 1.527 |
| C22-S23 | 1.778 |
| C15-C6 | 1.513 |
| N21:C17 | 1.319 |
| C22-C6 | 1.507 |
| C1-H24 | 1.080 |
| C1-H25 | 1.082 |
| C2-H26 | 1.084 |
| C3-H27 | 1.097 |
| C3-H28 | 1.094 |
| C5-H29 | 1.089 |
| C5-H30 | 1.099 |
| C5-H31 | 1.087 |
| N7-H32 | 1.013 |
| C8-H33 | 1.090 |
| N9-H34 | 1.010 |
| C11-H35 | 1.091 |
| C11-H36 | 1.091 |
| C11-H37 | 1.089 |
| C12-H38 | 1.093 |
| C12-H39 | 1.090 |
| C12-H40 | 1.090 |
| C13-H41 | 1.095 |
| C14-H42 | 1.089 |
| C14-H43 | 1.089 |
| C14-H44 | 1.090 |
| C22-H45 | 1.082 |
| S23-H46 | 1.339 |

| angle | value (degrees) |
| --- | --- |
| C1-C2-C3 | 123.8 |
| C2-C3-N4 | 110.9 |
| C3-N4-C5 | 112.2 |
| C3-N4-C6 | 112.4 |
| C5-N4-C6 | 111.9 |
| N4-C6-N7 | 118.2 |
| N4-C6-C15 | 121.8 |
| N4-C6-C22 | 116.6 |
| N7-C6-C15 | 106.7 |
| N7-C6-C22 | 119.6 |
| C15-C6-C22 | 60.7 |
| C6-N7-C8 | 110.6 |
| N7-C8-N9 | 113.1 |
| N7-C8-C13 | 104.3 |

### C=CCN(C)c1nnc(NC(=O)CC(F)(F)F)c(F)n1

| bond | length (Å) |
| --- | --- |
| C1=C2 | 1.330 |
| C2-C3 | 1.502 |
| C3-N4 | 1.449 |
| N4-C5 | 1.453 |
| N4-C6 | 1.349 |
| C6:N7 | 1.346 |
| N7:N8 | 1.324 |
| N8:C9 | 1.318 |
| C9-N10 | 1.401 |
| N10-C11 | 1.368 |
| C11=O12 | 1.210 |
| C11-C13 | 1.521 |
| C13-C14 | 1.505 |
| C14-F15 | 1.333 |
| C14-F16 | 1.348 |
| C14-F17 | 1.334 |
| C9:C18 | 1.403 |
| C18-F19 | 1.316 |
| C18:N20 | 1.291 |
| N20:C6 | 1.355 |
| C1-H21 | 1.082 |
| C1-H22 | 1.080 |
| C2-H23 | 1.084 |
| C3-H24 | 1.088 |
| C3-H25 | 1.092 |
| C5-H26 | 1.086 |
| C5-H27 | 1.090 |
| C5-H28 | 1.087 |
| N10-H29 | 1.007 |
| C13-H30 | 1.090 |
| C13-H31 | 1.086 |

| angle | value (degrees) |
| --- | --- |
| C1-C2-C3 | 125.2 |
| C2-C3-N4 | 114.2 |
| C3-N4-C5 | 119.0 |
| C3-N4-C6 | 120.4 |
| C5-N4-C6 | 119.5 |
| N4-C6-N7 | 118.2 |
| N4-C6-N20 | 116.8 |
| N7-C6-N20 | 125.0 |
| C6-N7-N8 | 117.6 |
| N7-N8-C9 | 120.5 |
| N8-C9-N10 | 117.7 |
| N8-C9-C18 | 119.1 |
| N10-C9-C18 | 123.1 |
| C9-N10-C11 | 121.3 |